Enthalpies of isomers of C9H16BrClFN3O, computed (gas phase, 298.15 K, machine-learned potential, ±0.011 eV)

isomer: ΔH relative to the lowest isomer listed (eV)
- CN[C@]1(Br)[C@H](F)CO[C@H]2CN[C@@H](CN)[C@]21Cl: 0.000
- CN[C@]1(Br)[C@@H](F)CO[C@H]2CN[C@@H](CN)[C@@]21Cl: 0.098
- CN[C@]1(Br)[C@H](F)CO[C@H]2CN[C@H](CN)[C@@]21Cl: 0.217
- CN[C@]1(Br)[C@H](F)CO[C@@H]2CN[C@@H](CN)[C@]21Cl: 0.219